## Calculated isomers (isolated molecules, 298.15 K)

### C6H9ClO (±0.18 kcal/mol)

isomer,enthalpy above the lowest of these (kcal/mol)
ClCO/C=C/C1CC1,1.0
ClCO/C=C\C1CC1,0.0

### C10H20 (±0.5 kcal/mol)

isomer,enthalpy above the lowest of these (kcal/mol)
C[C@H]1CCC[C@@H]1C(C)(C)C,5.1
CC[C@H]1CCC[C@@H]1C(C)C,6.4
CC(C)[C@H]1CCCC[C@@H]1C,2.3
CC[C@H]1CC[C@H](C)[C@@H](C)C1,0.0
CC(C)CC(C)(C)C1CC1,28.7
CC[C@H]1CCCC[C@@H]1CC,4.0

### C8H14N4O2 (±0.6 kcal/mol)

isomer,enthalpy above the lowest of these (kcal/mol)
C1CC[C@H](COc2nnn[nH]2)COC1,45.5
C[C@H](CC(N)=O)c1nc(CCN)no1,0.0
Cc1nc(N(C)N)ncc1OCCO,29.1
c1nnc(OCCC[C@H]2CNCN2)o1,37.2

### C4H4N2OS (±0.18 kcal/mol)

isomer,enthalpy above the lowest of these (kcal/mol)
O/N=C\c1nccs1,0.0
O/N=C/c1nccs1,0.1

### C6H9NO2 (±0.19 kcal/mol)

isomer,enthalpy above the lowest of these (kcal/mol)
CC(=O)N1C[C@H]1[C@@H]1CO1,0.0
CC(=O)N1C[C@H]1[C@H]1CO1,0.0

### C15H22N4O3S2 (±1 kcal/mol)

isomer,enthalpy above the lowest of these (kcal/mol)
CS(=O)(=O)[C@H]1CCNC[C@H]([C@H](C=O)[C@@H]2Cc3cnnnc3C2)CS1,65.2
CS(=O)(=O)c1nc(C(N)=O)ncc1CN1CCC[C@H]2CSCC[C@@H]21,0.0

### C11H16O3Si (±0.7 kcal/mol)

isomer,enthalpy above the lowest of these (kcal/mol)
COc1ccc(C[C@H]([SiH3])OC(C)=O)cc1,21.3
COc1ccc([SiH2]OCCC(C)=O)cc1,0.0
COc1ccc(CC(=O)C[C@H](O)[SiH3])cc1,33.0

### C8H10F3N3O4 (±0.8 kcal/mol)

isomer,enthalpy above the lowest of these (kcal/mol)
CC(=O)N1CC[C@]2(OC(F)(F)F)[C@H]([N+](=O)[O-])[C@]12N,56.9
CO[C@H]([C@H](C(=O)O)c1nnc(CN)o1)C(F)(F)F,0.0